**Geometry and vibrations (calculated, gas phase, Å, at the energy minimum)**

**C/C=C/CN(C)C, C6H13N**

20
C6H13N
H 0.364 -1.048 -2.944
C -1.435 -0.791 -0.983
C 0.442 0.529 3.284
C 0.431 0.700 0.786
H 1.126 -0.972 1.814
N -0.475 0.199 -1.436
H 1.165 -0.809 -0.537
H 0.585 0.701 -3.163
H 1.447 0.851 -1.072
H -1.713 -0.595 0.050
C 0.714 0.197 -0.594
C -0.110 -0.061 -2.816
H -2.330 -0.738 -1.601
H 1.369 0.582 3.856
H -0.230 -0.135 3.829
H -0.013 1.689 0.848
C 0.694 0.021 1.901
H -1.000 -0.028 -3.442
H -0.002 1.523 3.261
H -1.030 -1.814 -1.043

Harmonic vibrations (cm^-1): 74, 84, 144, 208, 252, 266, 289, 332, 366, 391, 468, 547, 770, 879, 924, 987, 998, 1049, 1069, 1070, 1109, 1125, 1146, 1196, 1215, 1282, 1307, 1322, 1347, 1401, 1418, 1441, 1469, 1489, 1490, 1492, 1502, 1504, 1507, 1518, 1730, 2918, 2930, 2937, 3032, 3050, 3075, 3083, 3093, 3118, 3123, 3134, 3136, 3145
Zero-point energy: 114.3 kcal/mol
Entropy at 298.15 K (vibrations below 60 cm^-1 counted as 60): 381.8 J/(mol K)
Rotational constants (GHz): 6.999, 1.154, 1.060

**C/C=C\CN(C)C, C6H13N**

20
C6H13N
H 0.110 0.130 -1.168
H 0.542 0.521 1.712
H -2.727 2.067 -1.266
H -3.027 0.681 0.870
H -0.982 1.869 -1.130
H -1.696 -1.248 0.927
H 2.911 -1.792 0.282
C 2.093 -1.537 -0.389
C 1.382 0.141 1.136
C -1.393 -0.439 0.272
H 2.465 -0.802 -1.121
N 0.973 -1.030 0.380
C -1.908 1.905 -0.564
H -0.308 -1.581 -1.142
H 1.795 -2.436 -0.926
C -2.143 0.666 0.241
H 2.182 -0.131 1.822
C -0.143 -0.710 -0.504
H 1.747 0.948 0.479
H -1.873 2.778 0.089

Harmonic vibrations (cm^-1): 30, 90, 123, 206, 258, 270, 297, 381, 391, 412, 504, 570, 714, 879, 917, 994, 1005, 1013, 1065, 1068, 1074, 1124, 1141, 1192, 1215, 1275, 1307, 1311, 1376, 1415, 1441, 1447, 1470, 1490, 1492, 1493, 1501, 1506, 1509, 1518, 1720, 2928, 2934, 2954, 3037, 3051, 3075, 3083, 3092, 3123, 3133, 3134, 3147, 3166
Zero-point energy: 114.5 kcal/mol
Entropy at 298.15 K (vibrations below 60 cm^-1 counted as 60): 381.7 J/(mol K)
Rotational constants (GHz): 5.301, 1.343, 1.277

**COC(=O)c1cc(O)on1, C5H5NO4**

15
C5H5NO4
N 1.540 -0.177 -0.028
H -1.721 3.085 -0.005
O -1.934 0.466 -0.051
H -0.555 3.672 -1.225
C -1.148 2.830 -0.892
O -0.202 1.796 -0.589
H 2.524 -3.514 1.032
C -0.051 -1.696 0.582
C 0.254 -0.392 0.122
H -1.826 2.500 -1.674
H -1.013 -2.126 0.782
O 2.139 -1.388 0.346
O 1.565 -3.463 1.082
C -0.751 0.658 -0.177
C 1.178 -2.251 0.696

Harmonic vibrations (cm^-1): 48, 103, 135, 156, 198, 296, 303, 355, 360, 414, 527, 629, 694, 712, 779, 813, 822, 932, 975, 1016, 1032, 1129, 1186, 1203, 1223, 1291, 1386, 1470, 1498, 1507, 1520, 1527, 1697, 1788, 3069, 3152, 3188, 3309, 3818
Zero-point energy: 66.1 kcal/mol
Entropy at 298.15 K (vibrations below 60 cm^-1 counted as 60): 396.0 J/(mol K)
Rotational constants (GHz): 4.516, 0.726, 0.628

**FC(F)(F)C=C=C[SiH3], C4H5F3Si**

13
C4H5F3Si
H -0.967 -1.387 1.651
F -2.222 1.083 -2.419
F -0.154 1.617 -2.652
H -1.115 2.102 -0.182
C -0.198 -0.767 1.201
H 2.002 -2.391 1.243
C -0.891 1.092 -0.496
H 2.392 -0.034 0.859
C -0.988 0.827 -1.961
Si 1.602 -1.021 1.611
C -0.569 0.156 0.358
F -0.697 -0.435 -2.273
H 1.804 -0.843 3.061

Harmonic vibrations (cm^-1): 36, 68, 98, 145, 170, 344, 373, 440, 470, 539, 540, 624, 650, 707, 750, 780, 864, 871, 941, 958, 972, 1083, 1164, 1177, 1230, 1300, 1435, 2019, 2261, 2265, 2282, 3141, 3197
Zero-point energy: 48.5 kcal/mol
Entropy at 298.15 K (vibrations below 60 cm^-1 counted as 60): 397.1 J/(mol K)
Rotational constants (GHz): 4.042, 0.722, 0.700

**Cc1nc(CCO)c(Cl)s1, C6H8ClNOS**

18
C6H8ClNOS
H 3.524 0.625 1.488
H 2.104 0.232 2.474
S 2.266 0.761 -1.171
O -2.161 -0.638 1.359
C -1.403 -0.861 -0.954
C 2.465 0.822 1.636
C 1.672 0.465 0.424
H -1.355 -1.937 -0.775
H 2.344 1.878 1.876
N 0.483 -0.063 0.462
C -0.042 -0.265 -0.801
H -1.233 -0.435 1.531
H -1.743 -0.710 -1.979
H -3.407 -0.619 -0.221
C 0.793 0.132 -1.802
C -2.410 -0.258 0.022
H -2.412 0.832 -0.083
Cl 0.516 0.039 -3.485

Harmonic vibrations (cm^-1): 34, 37, 127, 133, 147, 186, 245, 280, 333, 373, 430, 470, 532, 576, 583, 644, 680, 709, 874, 923, 983, 1029, 1050, 1072, 1086, 1108, 1219, 1228, 1235, 1335, 1367, 1395, 1415, 1464, 1474, 1485, 1491, 1519, 1536, 1583, 3001, 3043, 3052, 3100, 3102, 3125, 3153, 3730
Zero-point energy: 85.3 kcal/mol
Entropy at 298.15 K (vibrations below 60 cm^-1 counted as 60): 430.5 J/(mol K)
Rotational constants (GHz): 1.095, 0.880, 0.500

**OC/C=C/[C@@H]1CCCCN[C@@H]2CCCC[C@H]12, C14H25NO**

41
C14H25NO
C 2.099 0.533 1.713
H 2.832 -2.188 -0.364
H -0.674 -1.971 -2.600
C -0.515 0.669 1.160
C 2.746 -0.776 1.250
H 3.207 -0.531 -0.832
H 0.354 3.834 -1.301
H -2.697 0.331 -0.437
H -1.606 -1.168 1.191
C -0.373 -2.825 -0.635
H -1.966 3.712 -1.827
C -1.879 -0.323 -0.745
H 2.676 0.879 2.573
H 2.405 -1.587 1.897
C 0.149 -1.578 0.083
H 3.825 -0.714 1.410
C 2.538 -1.137 -0.219
O -1.614 4.508 -1.422
H -1.298 0.237 -1.484
H 1.099 -1.047 -1.655
H 0.549 1.619 -0.535
H -3.042 -1.342 -2.252
C -2.412 -1.593 -1.397
C 0.631 0.483 2.183
H 0.514 1.298 2.900
H -0.960 -3.417 0.073
C -0.208 1.800 0.219
C -1.257 -2.488 -1.831
H -3.040 -2.137 -0.686
H 2.219 1.297 0.944
H 0.476 -3.444 -0.938
H 0.606 -1.916 1.012
N 1.180 -0.857 -0.665
H -0.189 5.013 -0.103
H -1.377 1.002 1.748
C -0.989 -0.629 0.460
C -0.797 2.996 0.282
H -1.571 3.185 1.021
H -1.627 -3.405 -2.290
H 0.464 -0.439 2.749
C -0.480 4.118 -0.651

Harmonic vibrations (cm^-1): 33, 56, 90, 114, 123, 137, 153, 195, 222, 242, 274, 284, 303, 318, 322, 334, 382, 404, 437, 466, 479, 490, 530, 569, 627, 696, 711, 746, 789, 830, 844, 860, 866, 883, 910, 918, 929, 953, 959, 986, 1003, 1020, 1029, 1050, 1058, 1063, 1079, 1093, 1104, 1122, 1130, 1147, 1164, 1167, 1185, 1198, 1219, 1236, 1258, 1264, 1277, 1286, 1294, 1307, 1310, 1325, 1329, 1340, 1350, 1364, 1371, 1374, 1382, 1387, 1390, 1396, 1397, 1406, 1410, 1422, 1425, 1483, 1486, 1488, 1488, 1492, 1501, 1505, 1511, 1515, 1516, 1710, 2943, 2980, 3003, 3010, 3015, 3018, 3018, 3019, 3022, 3029, 3035, 3051, 3061, 3063, 3066, 3072, 3074, 3077, 3081, 3087, 3090, 3136, 3165, 3530, 3834
Zero-point energy: 237.0 kcal/mol
Entropy at 298.15 K (vibrations below 60 cm^-1 counted as 60): 520.2 J/(mol K)
Rotational constants (GHz): 0.610, 0.397, 0.286